Electron affinities of radicals, calculated (gas phase, 298.15 K, from a machine-learned potential, ±1.9 kJ/mol):

radical: anion, electron affinity (kJ/mol)
- CCCCOS([O])(=O)=O: CCCCOS(=O)(=O)[O-], 459.0
- C[N]c1nnsn1: C[N-]c1nnsn1, 244.2
- O=C[CH]OC(=O)CCl: O=C[CH-]OC(=O)CCl, 237.4
- O=CCOC(=O)[CH]Cl: O=CCOC(=O)[CH-]Cl, 225.9